**Calculated conformers (isolated molecules, atoms numbered as in the SMILES, hydrogens last, machine-learned potential, ±0.4 kJ/mol)**

FC(F)(F)O[C@H](Oc1cccnc1)Oc1cc[nH]c1:

conformer,shape,relative energy (kJ/mol)
1,F1-C2-O5-C6 -62°; C2-O5-C6-O7 -90°; O5-C6-O7-C8 -65°; C6-O7-C8-C9 9°; O5-C6-O14-C15 -170°,0.00
2,F1-C2-O5-C6 59°; C2-O5-C6-O7 -86°; O5-C6-O7-C8 163°; C6-O7-C8-C9 -164°; O5-C6-O14-C15 -86°,0.08
3,F1-C2-O5-C6 -65°; C2-O5-C6-O7 -91°; O5-C6-O7-C8 166°; C6-O7-C8-C9 -170°; O5-C6-O14-C15 -89°,0.40
4,F1-C2-O5-C6 -61°; C2-O5-C6-O7 -87°; O5-C6-O7-C8 164°; C6-O7-C8-C9 15°; O5-C6-O14-C15 -89°,1.59
5,F1-C2-O5-C6 -170°; C2-O5-C6-O7 -71°; O5-C6-O7-C8 -55°; C6-O7-C8-C9 -11°; O5-C6-O14-C15 -85°,2.90

C[N+](C)([O-])CCOc1ccccc1:

conformer,shape,relative energy (kJ/mol)
1,C1-N2-C5-C6 -64°; N2-C5-C6-O7 89°; C5-C6-O7-C8 -179°; C6-O7-C8-C9 3°,0.00
2,C1-N2-C5-C6 -177°; N2-C5-C6-O7 155°; C5-C6-O7-C8 -79°; C6-O7-C8-C9 -179°,2.82
3,C1-N2-C5-C6 -176°; N2-C5-C6-O7 -87°; C5-C6-O7-C8 -74°; C6-O7-C8-C9 -5°,3.63
4,C1-N2-C5-C6 -75°; N2-C5-C6-O7 175°; C5-C6-O7-C8 180°; C6-O7-C8-C9 -2°,8.08
5,C1-N2-C5-C6 57°; N2-C5-C6-O7 73°; C5-C6-O7-C8 -179°; C6-O7-C8-C9 -2°,11.01

O=C(O)CC(=O)OC[N+](=O)[O-]:

conformer,shape,relative energy (kJ/mol)
1,O1-C2-O3-H12 0°; O1-C2-C4-C5 -4°; C2-C4-C5-O6 103°; C4-C5-O7-C8 179°; C5-O7-C8-N9 80°,0.00
2,O1-C2-O3-H12 0°; O1-C2-C4-C5 -140°; C2-C4-C5-O6 -124°; C4-C5-O7-C8 177°; C5-O7-C8-N9 -80°,3.23
3,O1-C2-O3-H12 -3°; O1-C2-C4-C5 110°; C2-C4-C5-O6 -15°; C4-C5-O7-C8 172°; C5-O7-C8-N9 -79°,3.56

16
O=C(O)CC(=O)OC[N+](=O)[O-] conformer 1, 0.00 kJ/mol
O -1.2044 -0.1728 -2.2749
C -0.2036 0.4884 -2.3051
O 0.1086 1.3256 -3.3080
C 0.8763 0.4896 -1.2514
C 0.4829 -0.3860 -0.0987
O 0.8978 -1.4836 0.1273
O -0.4458 0.2416 0.6766
C -0.8903 -0.5011 1.7594
N 0.0938 -0.4336 2.9054
O -0.2613 -1.0337 3.9045
O 1.1225 0.1928 2.7594
H -0.6094 1.2666 -3.9512
H 1.7958 0.1096 -1.6896
H 1.0440 1.5116 -0.9167
H -1.0000 -1.5569 1.5351
H -1.8068 -0.0582 2.1281

16
O=C(O)CC(=O)OC[N+](=O)[O-] conformer 2, 3.23 kJ/mol
O -0.1583 3.0961 -1.3251
C 0.4572 2.0909 -1.1099
O 1.6225 2.0598 -0.4353
C 0.0665 0.7133 -1.5881
C 0.3079 -0.3540 -0.5592
O 0.9732 -1.3371 -0.6927
O -0.3661 -0.0552 0.5912
C -0.2619 -1.0123 1.5888
N -1.2046 -2.1662 1.3320
O -1.8703 -2.1637 0.3178
O -1.2032 -3.0159 2.2048
H 1.8230 2.9701 -0.1828
H 0.6554 0.4674 -2.4686
H -0.9882 0.7344 -1.8498
H 0.7257 -1.4570 1.6518
H -0.5788 -0.5707 2.5252

16
O=C(O)CC(=O)OC[N+](=O)[O-] conformer 3, 3.56 kJ/mol
O 2.2094 2.4631 -0.9996
C 2.0517 1.5884 -0.1954
O 3.0323 0.7671 0.2198
C 0.7525 1.2682 0.4957
C 0.1917 -0.0398 0.0144
O 0.5165 -0.6397 -0.9660
O -0.7933 -0.4634 0.8624
C -1.4917 -1.5779 0.4213
N -2.5177 -1.1887 -0.6194
O -2.5563 -0.0366 -0.9981
O -3.2293 -2.1055 -0.9889
H 3.8226 1.0020 -0.2826
H 0.8939 1.2208 1.5737
H 0.0263 2.0460 0.2700
H -2.0497 -1.9881 1.2532
H -0.8589 -2.3159 -0.0605

C=CCC(=C)/C=C\c1ccc(F)cc1:

conformer,shape,relative energy (kJ/mol)
1,C1-C2-C3-C4 -126°; C2-C3-C4-C5 -119°; C3-C4-C6-C7 34°; C6-C7-C8-C9 -139°,0.00
2,C1-C2-C3-C4 118°; C2-C3-C4-C5 -117°; C3-C4-C6-C7 -129°; C6-C7-C8-C9 -145°,1.60
3,C1-C2-C3-C4 120°; C2-C3-C4-C5 -21°; C3-C4-C6-C7 16°; C6-C7-C8-C9 -127°,2.03
4,C1-C2-C3-C4 13°; C2-C3-C4-C5 -109°; C3-C4-C6-C7 15°; C6-C7-C8-C9 72°,2.72
5,C1-C2-C3-C4 -118°; C2-C3-C4-C5 -112°; C3-C4-C6-C7 138°; C6-C7-C8-C9 -43°,2.77

C#CC=C=CCCl:

conformer,shape,relative energy (kJ/mol)
1,C4-C5-C6-Cl7 -116°,0.00
2,C4-C5-C6-Cl7 -119°,0.78

12
C#CC=C=CCCl conformer 1, 0.00 kJ/mol
C 0.7211 -1.1914 3.1256
C 0.4648 -1.2683 1.9491
C 0.1476 -1.4058 0.5649
C 0.2796 -0.4307 -0.3067
C 0.3846 0.5322 -1.1819
C -0.7345 1.4806 -1.4630
Cl -1.3010 1.2981 -3.1543
H 0.9494 -1.1148 4.1592
H -0.2171 -2.3680 0.2259
H 1.3050 0.6624 -1.7383
H -0.4145 2.5134 -1.3634
H -1.5848 1.2922 -0.8170

12
C#CC=C=CCCl conformer 2, 0.78 kJ/mol
C -1.0999 -0.3025 -3.1692
C -1.2361 -0.2828 -1.9705
C -1.4356 -0.2556 -0.5580
C -0.4538 -0.3817 0.3076
C 0.5131 -0.4915 1.1778
C 1.2498 0.6940 1.7107
Cl 2.9926 0.5820 1.3103
H -0.9675 -0.3211 -4.2221
H -2.4487 -0.1306 -0.1950
H 0.8141 -1.4694 1.5342
H 1.1939 0.7423 2.7943
H 0.8782 1.6170 1.2799

B(Cc1ccncc1)c1ccco1:

conformer,shape,relative energy (kJ/mol)
1,C9-B1-C2-C3 -95°; B1-C2-C3-C4 -90°; C2-B1-C9-C10 177°,0.00
2,C9-B1-C2-C3 5°; B1-C2-C3-C4 84°; C2-B1-C9-C10 -180°,3.41
3,C9-B1-C2-C3 180°; B1-C2-C3-C4 -89°; C2-B1-C9-C10 -180°,3.66
4,C9-B1-C2-C3 -105°; B1-C2-C3-C4 86°; C2-B1-C9-C10 -4°,4.37